## Conformers, calculated (gas phase, atoms numbered as in the SMILES, hydrogens last, ±0.4 kJ/mol)

### C[S@](=O)/C=C\C(F)(F)F

| conformer | shape | ΔE (kJ/mol) |
| --- | --- | --- |
| 1 | C1-S2-C4-C5 -88°; C4-C5-C6-F7 -116° | 0.0 |
| 2 | C1-S2-C4-C5 126°; C4-C5-C6-F7 -68° | 12.9 |
| 3 | C1-S2-C4-C5 129°; C4-C5-C6-F7 53° | 13.0 |

### C[S@](=O)/C=C/C1CC1

| conformer | shape | ΔE (kJ/mol) |
| --- | --- | --- |
| 1 | C1-S2-C4-C5 118°; C4-C5-C6-C7 -145° | 0.0 |
| 2 | C1-S2-C4-C5 118°; C4-C5-C6-C7 -83° | 6.8 |
| 3 | C1-S2-C4-C5 -127°; C4-C5-C6-C7 -4° | 11.7 |

### C[S@](=O)/C=C\C1CC1

| conformer | shape | ΔE (kJ/mol) |
| --- | --- | --- |
| 1 | C1-S2-C4-C5 -119°; C4-C5-C6-C7 144° | 0.0 |
| 2 | C1-S2-C4-C5 121°; C4-C5-C6-C7 -145° | 1.3 |
| 3 | C1-S2-C4-C5 -119°; C4-C5-C6-C7 31° | 12.6 |

### C[S@](=O)/C=C\CC#N

| conformer | shape | ΔE (kJ/mol) |
| --- | --- | --- |
| 1 | C1-S2-C4-C5 118°; C4-C5-C6-C7 -121° | 0.0 |
| 2 | C1-S2-C4-C5 124°; C4-C5-C6-C7 133° | 0.5 |
| 3 | C1-S2-C4-C5 -106°; C4-C5-C6-C7 96° | 3.9 |